Electron affinities of radicals, calculated (isolated molecules, 298.15 K, machine-learned potential, ±2 kJ/mol)

radical: anion; electron affinity (kJ/mol)
- CCC1CCC=C1[CH]C(C)=O: CCC1CCC=C1[CH-]C(C)=O; 167
- CCC1CCC=C1[CH]C(=O)O: CCC1CCC=C1[CH-]C(=O)O; 168
- [CH2]C(=O)CC1=CCCC1CC: [CH2-]C(=O)CC1=CCCC1CC; 193
- CCC1CCC=C1CC([O])=O: CCC1CCC=C1CC(=O)[O-]; 339